# Calculated reaction enthalpies from bond strengths (gas phase, 298.15 K, bond dissociation enthalpies in kJ/mol, machine-learned potential, ±1.8 kJ/mol)

NC(=O)NCCO + Br (hydrogen bromide) -> OCBr + CNC(N)=O: ΔH 30.0 kJ/mol
  broken: C-C in NC(=O)NCCO 345.5, Br-H in Br (hydrogen bromide) 364.7
  formed: C-Br in OCBr 287.5, C-H in CNC(N)=O 392.7

NC(=O)NCO + O (water) -> O=C(O)NCO + N (ammonia): ΔH 0.1 kJ/mol
  broken: C-N in NC(=O)NCO 415.0, O-H in O (water) 496.4
  formed: C-O in O=C(O)NCO 462.7, N-H in N (ammonia) 448.6

NC(=O)NS + [H][H] (hydrogen) -> NC(N)=O (urea) + S (hydrogen sulfide): ΔH -101.1 kJ/mol
  broken: N-S in NC(=O)NS 298.2, H-H in [H][H] (hydrogen) 435.4
  formed: N-H in NC(N)=O (urea) 454.2, S-H in S (hydrogen sulfide) 380.5

NC(=O)N[SiH3] + C (methane) -> C[SiH3] + NC(N)=O (urea): ΔH 62.1 kJ/mol
  broken: Si-N in NC(=O)N[SiH3] 450.0, C-H in C (methane) 438.0
  formed: Si-C in C[SiH3] 371.7, N-H in NC(N)=O (urea) 454.2

NC(N)=O (urea) + ClCl (chlorine) -> Cl (hydrogen chloride) + NC(=O)NCl: ΔH 4.6 kJ/mol
  broken: H-N in NC(N)=O (urea) 454.2, Cl-Cl in ClCl (chlorine) 242.0
  formed: H-Cl in Cl (hydrogen chloride) 431.1, N-Cl in NC(=O)NCl 260.5